Calculated bonds broken and formed (gas phase, 298.15 K, bond dissociation enthalpies in kJ/mol, ±2 kJ/mol):

CC(=O)CC1NC1C(C)(C)C + [H][H] → CC=O + CC1NC1C(C)(C)C; broken C-C in CC(=O)CC1NC1C(C)(C)C 334, H-H in [H][H] 435; formed C-H in CC=O 373, C-H in CC1NC1C(C)(C)C 410; ΔH 769 - 783 = -14 kJ/mol

CC(=O)NC1NC1C + Cl → CC(=O)NC1NC1CCl + [H][H]; broken C-H in CC(=O)NC1NC1C 413, Cl-H in Cl 431; formed C-Cl in CC(=O)NC1NC1CCl 338, H-H in [H][H] 435; ΔH 844 - 773 = 71 kJ/mol